**Computed geometry of C#Cc1nccc(CCO)n1, C8H8N2O (gas phase, Å, at the energy minimum)**

19
C#Cc1nccc(CCO)n1
H 2.007 -1.515 1.068
C -1.936 1.685 -1.316
H 1.122 -3.356 -0.208
H -3.667 2.029 -2.738
O -0.722 -2.626 -0.548
C 0.539 -0.054 0.603
C 0.656 -2.386 -0.372
C 1.189 1.002 1.238
H 1.098 -1.951 -1.275
H -1.117 -1.759 -0.701
H 0.400 -1.874 1.685
C 0.733 2.282 0.974
N -0.481 0.179 -0.229
H 2.019 0.827 1.905
N -0.285 2.530 0.148
C 0.945 -1.484 0.821
C -2.856 1.867 -2.073
H 1.195 3.146 1.434
C -0.840 1.456 -0.415

Rotational constants (GHz): 1.565, 0.921, 0.591